Tautomers (computed, gas phase, 298.15 K, from a machine-learned potential, ±2 kJ/mol):

tautomer A: tautomer B, ΔH (A to B) (kJ/mol), ΔG (A to B) (kJ/mol)
CSc1cc(NC(C)=O)c(C=O)o1: C=C(O)Nc1cc(SC)oc1C=O, 107.4, 109.8
CSc1cc(NC(C)=O)c(C=O)o1: C=C(O)N=C1C=C(SC)OC1=CO, 142.4, 147.1
CSc1cc(NC(C)=O)c(C=O)o1: CSC1=CC(=NC(C)=O)C(C=O)O1, 85.6, 85.0
CSc1cc(NC(C)=O)c(C=O)o1: CSc1cc(N=C(C)O)c(C=O)o1, 60.9, 63.6
C=CC=CC=CC(N)=O: C=CC=CC=CC(=N)O, 44.9, 49.8
CSC(C)CCC(=O)O: CSC(C)CC=C(O)O, 95.8, 98.3
CN(C)CC(=O)c1cccc(C(N)=O)c1: CN(C)CC(=O)c1cccc(C(=N)O)c1, 48.4, 49.5
CN(C)CC(=O)c1cccc(C(N)=O)c1: CN(C)C=C(O)c1cccc(C(=N)O)c1, 71.3, 72.3
CN(C)CC(=O)c1cccc(C(N)=O)c1: CN(C)C=C(O)c1cccc(C(N)=O)c1, 23.6, 23.2
COC(CC=O)=NC[N+](=O)[O-]: COC(=CC=O)NC[N+](=O)[O-], -24.4, -20.9
COC(CC=O)=NC[N+](=O)[O-]: COC(C=CO)=NC=[N+]([O-])O, 42.1, 45.3
COC(CC=O)=NC[N+](=O)[O-]: COC(C=CO)=NC[N+](=O)[O-], -3.1, -0.5
COC(CC=O)=NC[N+](=O)[O-]: COC(CC=O)=NC=[N+]([O-])O, 32.1, 33.0
O=C(OCO)C(O)O: OCOC(O)=C(O)O, 111.6, 111.0
O=C(OCO)C(O)O: O=C(O)C(O)OCO, -4.2, -4.8
CC(=O)OCC=CCC(N)=O: C=C(O)OCC=CCC(N)=O, 122.2, 120.4
CC(=O)OCC=CCC(N)=O: CC(=O)OCC=CC=C(N)O, 83.6, 80.5
CC(=O)OCC=CCC(N)=O: C=C(O)OCC=CCC(=N)O, 166.7, 166.0
CC(=O)OCC=CCC(N)=O: C=C(O)OCC=CC=C(N)O, 193.5, 191.5
O=C(O)CNC(=O)NCC(F)(F)F: OC(O)=CNC(O)=NCC(F)(F)F, 146.8, 152.7
O=C(O)CNC(=O)NCC(F)(F)F: O=C(NC=C(O)O)NCC(F)(F)F, 87.1, 90.1
O=C(O)CNC(=O)NCC(F)(F)F: O=C(O)CNC(O)=NCC(F)(F)F, 67.7, 69.8
O=C(O)CNC(=O)NCC(F)(F)F: OC(O)=CN=C(O)NCC(F)(F)F, 152.3, 152.9
NCC(=O)CC(=O)O: N=CC(O)CC(=O)O, 21.5, 23.6
NCC(=O)CC(=O)O: N=CC(O)C=C(O)O, 108.9, 112.8
NCC(=O)CC(=O)O: NC=C(O)C=C(O)O, 88.7, 92.1
NCC(=O)CC(=O)O: NCC(O)=CC(=O)O, -8.2, -4.7
CC(=O)OC(C)CCN: C=C(O)OC(C)CCN, 115.1, 115.3
CC(=O)CCCC(C)C: C=C(O)CCCC(C)C, 49.5, 52.4
CC(=O)CCCC(C)C: CC(O)=CCCC(C)C, 45.6, 48.1
CCc1ccc(C(=O)OC)cn1: CC=C1C=CC(C(=O)OC)C=N1, 122.2, 122.0
CCc1ccc(C(=O)OC)cn1: CC=C1C=CC(C(=O)OC)=CN1, 73.9, 72.8
CCc1ccc(C(=O)OC)cn1: CC=c1ccc(=C(O)OC)cn1, 181.2, 179.5